Bonds broken and formed (calculated, gas phase, 298.15 K, bond dissociation enthalpies in kcal/mol, ±0.5 kcal/mol):

C=CCC(=O)NCN + CCl → C + C=CC(Cl)C(=O)NCN; broken H-C in C=CCC(=O)NCN 83.6, C-Cl in CCl 83.6; formed H-C in C 104.7, C-Cl in C=CC(Cl)C(=O)NCN 64.8; ΔH 167.2 - 169.5 = -2.3 kcal/mol

C=CCC(=O)NCN(C)C + [H][H] → C=CC + CN(C)CNC=O; broken C-C in C=CCC(=O)NCN(C)C 72.3, H-H in [H][H] 104.1; formed C-H in C=CC 87.4, C-H in CN(C)CNC=O 93.1; ΔH 176.4 - 180.5 = -4.1 kcal/mol